Bonds broken and formed (computed, isolated molecules, 298.15 K, bond dissociation enthalpies in kcal/mol, ±0.6 kcal/mol)

C=CC=CC=CC(C)C + F -> C=CF + C=CC=CC(C)C: ΔH 18.0 kcal/mol
  broken: C-C in C=CC=CC=CC(C)C 117.5, F-H in F 136.3
  formed: C-F in C=CF 124.1, C-H in C=CC=CC(C)C 111.7

COC(=O)CN(C)C(=O)CN(C)C + F -> CN(C)CC(=O)F + CNCC(=O)OC: ΔH 12.6 kcal/mol
  broken: C-N in COC(=O)CN(C)C(=O)CN(C)C 93.3, F-H in F 136.3
  formed: C-F in CN(C)CC(=O)F 119.6, N-H in CNCC(=O)OC 97.4

CS(=O)(=O)COC(=O)C(O)C=O + CCl -> CC(O)C(=O)OCS(C)(=O)=O + O=CCl: ΔH -8.4 kcal/mol
  broken: C-C in CS(=O)(=O)COC(=O)C(O)C=O 66.9, C-Cl in CCl 83.6
  formed: C-C in CC(O)C(=O)OCS(C)(=O)=O 76.0, C-Cl in O=CCl 82.9

CSc1coc(Cc2ccccc2)n1 + Cl -> ClCSc1coc(Cc2ccccc2)n1 + [H][H]: ΔH 16.7 kcal/mol
  broken: C-H in CSc1coc(Cc2ccccc2)n1 95.3, Cl-H in Cl 103.0
  formed: C-Cl in ClCSc1coc(Cc2ccccc2)n1 77.5, H-H in [H][H] 104.1